Bond strengths (computed, gas phase, 298.15 K, some bonds left out, from a machine-learned potential, ±2 kJ/mol)

**C=Cn1cnnc1C**

bond: radicals formed, bond dissociation enthalpy (kJ/mol)
- C-C: C=Cn1[c]nnc1 + methyl radical ([CH3]), 470.0
- C-H: [CH]=Cn1cnnc1C + hydrogen atom ([H]), 472.7
- C-H: C=[C]n1cnnc1C + hydrogen atom ([H]), 458.2
- C-H: C=Cn1[c]nnc1C + hydrogen atom ([H]), 492.0
- C-H: [CH2]c1nncn1C=C + hydrogen atom ([H]), 385.9

**C#Cc1cnc(C(C)=O)cc1C=O**

- C-C: [C]#C + CC(=O)c1cc(C=O)[c]cn1, 586.4
- C-C: C#Cc1cn[c]cc1C=O + acetyl radical (C[C]=O), 393.2
- C-C: C#Cc1cnc([C]=O)cc1C=O + methyl radical ([CH3]), 372.2
- C-C: C#Cc1[c]cc(C(C)=O)nc1 + formyl radical ([CH]=O), 402.9
- C-H: [C]#Cc1cnc(C(C)=O)cc1C=O + hydrogen atom ([H]), 555.2
- C-H: C#Cc1[c]nc(C(C)=O)cc1C=O + hydrogen atom ([H]), 455.5
- C-H: C#Cc1cnc(C([CH2])=O)cc1C=O + hydrogen atom ([H]), 399.5
- C-H: C#Cc1cnc(C(C)=O)[c]c1C=O + hydrogen atom ([H]), 490.0
- C-H: C#Cc1cnc(C(C)=O)cc1[C]=O + hydrogen atom ([H]), 384.9